# Geometry and vibrations of C[Si](C)(C)[C@H]1C(=O)N[C@H]1[C@@H]1CO1, C8H15NO2Si, calculated (isolated molecules, Å, at the energy minimum)

Harmonic vibrations (cm^-1): 34, 57, 87, 94, 124, 144, 162, 169, 171, 189, 203, 224, 236, 267, 299, 406, 457, 496, 585, 596, 650, 682, 694, 707, 711, 753, 767, 805, 832, 860, 867, 873, 882, 920, 971, 1000, 1048, 1091, 1128, 1134, 1164, 1175, 1180, 1200, 1264, 1289, 1290, 1297, 1304, 1377, 1399, 1449, 1458, 1461, 1463, 1470, 1472, 1479, 1531, 1838, 3026, 3027, 3030, 3048, 3069, 3107, 3108, 3111, 3113, 3116, 3119, 3126, 3133, 3219, 3622
Zero-point energy: 138.5 kcal/mol
Entropy at 298.15 K (vibrations below 60 cm^-1 counted as 60): 504.9 J/(mol K)
Rotational constants (GHz): 1.079, 0.691, 0.525

27
C8H15NO2Si
H 1.121 -2.874 -1.182
H -1.825 -3.199 -0.072
H -0.010 2.426 -1.579
H 2.108 1.164 -1.108
C 0.911 -1.823 -1.389
H 0.206 -2.294 1.878
C 0.196 -1.256 1.540
H -0.469 -0.700 2.202
H 1.205 -0.863 1.655
C -1.973 -2.167 -0.393
C -0.886 0.582 -0.714
O -2.728 1.151 0.937
C 1.991 1.576 1.044
H -1.448 0.527 -1.649
N -0.758 2.339 0.418
C -1.692 1.337 0.353
H 1.276 1.642 1.852
O 2.133 2.773 0.268
H 1.848 -1.274 -1.285
H -2.325 -2.185 -1.426
C 0.063 1.821 -0.673
H -0.801 3.255 0.833
H -2.759 -1.725 0.221
C 1.510 1.634 -0.333
Si -0.403 -1.180 -0.227
H 0.590 -1.749 -2.429
H 2.919 1.063 1.257